# Calculated conformers (gas phase, atoms numbered as in the SMILES, hydrogens last, ±0.1 kcal/mol)

## O=CCO[SiH2]CC(=O)O

{"conformer": "1", "shape": "O1-C2-C3-O4 -1°; C2-C3-O4-Si5 -86°; C3-O4-Si5-C6 58°; O4-Si5-C6-C7 -82°; Si5-C6-C7-O8 51°", "energy_above_the_lowest_kcal_per_mol": 0.00}
{"conformer": "2", "shape": "O1-C2-C3-O4 -8°; C2-C3-O4-Si5 54°; C3-O4-Si5-C6 -106°; O4-Si5-C6-C7 -154°; Si5-C6-C7-O8 -77°", "energy_above_the_lowest_kcal_per_mol": 1.33}
{"conformer": "3", "shape": "O1-C2-C3-O4 -5°; C2-C3-O4-Si5 87°; C3-O4-Si5-C6 -90°; O4-Si5-C6-C7 -61°; Si5-C6-C7-O8 -98°; hydrogen bond O9-H···O1 1.88 Å", "energy_above_the_lowest_kcal_per_mol": 1.62}
{"conformer": "4", "shape": "O1-C2-C3-O4 178°; C2-C3-O4-Si5 160°; C3-O4-Si5-C6 77°; O4-Si5-C6-C7 -77°; Si5-C6-C7-O8 -92°", "energy_above_the_lowest_kcal_per_mol": 2.38}
{"conformer": "5", "shape": "O1-C2-C3-O4 -7°; C2-C3-O4-Si5 58°; C3-O4-Si5-C6 -108°; O4-Si5-C6-C7 -63°; Si5-C6-C7-O8 -3°", "energy_above_the_lowest_kcal_per_mol": 2.88}

## O=CCO[SiH2]CO

{"conformer": "1", "shape": "O1-C2-C3-O4 -6°; C2-C3-O4-Si5 89°; C3-O4-Si5-C6 -74°; O4-Si5-C6-O7 -53°; Si5-C6-O7-H15 69°; hydrogen bond O7-H···O1 2.04 Å", "energy_above_the_lowest_kcal_per_mol": 0.00}
{"conformer": "2", "shape": "O1-C2-C3-O4 -9°; C2-C3-O4-Si5 96°; C3-O4-Si5-C6 -105°; O4-Si5-C6-O7 62°; Si5-C6-O7-H15 -59°; hydrogen bond O7-H···O1 1.95 Å", "energy_above_the_lowest_kcal_per_mol": 0.07}
{"conformer": "3", "shape": "O1-C2-C3-O4 -1°; C2-C3-O4-Si5 86°; C3-O4-Si5-C6 -46°; O4-Si5-C6-O7 63°; Si5-C6-O7-H15 -176°", "energy_above_the_lowest_kcal_per_mol": 1.17}
{"conformer": "4", "shape": "O1-C2-C3-O4 7°; C2-C3-O4-Si5 -50°; C3-O4-Si5-C6 102°; O4-Si5-C6-O7 152°; Si5-C6-O7-H15 -58°", "energy_above_the_lowest_kcal_per_mol": 1.92}
{"conformer": "5", "shape": "O1-C2-C3-O4 1°; C2-C3-O4-Si5 -85°; C3-O4-Si5-C6 44°; O4-Si5-C6-O7 -64°; Si5-C6-O7-H15 -71°", "energy_above_the_lowest_kcal_per_mol": 2.38}

## O=CCO[SiH2]c1ccccc1

{"conformer": "1", "shape": "O1-C2-C3-O4 9°; C2-C3-O4-Si5 -53°; C3-O4-Si5-C6 -30°; O4-Si5-C6-C7 -76°", "energy_above_the_lowest_kcal_per_mol": 0.00}
{"conformer": "2", "shape": "O1-C2-C3-O4 -6°; C2-C3-O4-Si5 68°; C3-O4-Si5-C6 -130°; O4-Si5-C6-C7 -121°", "energy_above_the_lowest_kcal_per_mol": 0.91}
{"conformer": "3", "shape": "O1-C2-C3-O4 176°; C2-C3-O4-Si5 179°; C3-O4-Si5-C6 -58°; O4-Si5-C6-C7 121°", "energy_above_the_lowest_kcal_per_mol": 1.12}

## O=C[SiH2]OCC1CCC1

{"conformer": "1", "shape": "O1-C2-Si3-O4 5°; C2-Si3-O4-C5 -62°; Si3-O4-C5-C6 172°; O4-C5-C6-C7 -69°", "energy_above_the_lowest_kcal_per_mol": 0.00}
{"conformer": "2", "shape": "O1-C2-Si3-O4 -6°; C2-Si3-O4-C5 63°; Si3-O4-C5-C6 176°; O4-C5-C6-C7 173°", "energy_above_the_lowest_kcal_per_mol": 0.05}
{"conformer": "3", "shape": "O1-C2-Si3-O4 5°; C2-Si3-O4-C5 -63°; Si3-O4-C5-C6 180°; O4-C5-C6-C7 172°", "energy_above_the_lowest_kcal_per_mol": 0.15}
{"conformer": "4", "shape": "O1-C2-Si3-O4 -5°; C2-Si3-O4-C5 62°; Si3-O4-C5-C6 -178°; O4-C5-C6-C7 71°", "energy_above_the_lowest_kcal_per_mol": 0.23}
{"conformer": "5", "shape": "O1-C2-Si3-O4 179°; C2-Si3-O4-C5 180°; Si3-O4-C5-C6 -179°; O4-C5-C6-C7 173°", "energy_above_the_lowest_kcal_per_mol": 0.55}

## O=C[SiH2]OCCCl

{"conformer": "1", "shape": "O1-C2-Si3-O4 177°; C2-Si3-O4-C5 -100°; Si3-O4-C5-C6 91°; O4-C5-C6-Cl7 -67°", "energy_above_the_lowest_kcal_per_mol": 0.00}
{"conformer": "2", "shape": "O1-C2-Si3-O4 -6°; C2-Si3-O4-C5 63°; Si3-O4-C5-C6 -119°; O4-C5-C6-Cl7 -176°", "energy_above_the_lowest_kcal_per_mol": 0.31}
{"conformer": "3", "shape": "O1-C2-Si3-O4 -7°; C2-Si3-O4-C5 65°; Si3-O4-C5-C6 167°; O4-C5-C6-Cl7 -178°", "energy_above_the_lowest_kcal_per_mol": 0.95}
{"conformer": "4", "shape": "O1-C2-Si3-O4 -8°; C2-Si3-O4-C5 60°; Si3-O4-C5-C6 -118°; O4-C5-C6-Cl7 -65°", "energy_above_the_lowest_kcal_per_mol": 1.07}
{"conformer": "5", "shape": "O1-C2-Si3-O4 179°; C2-Si3-O4-C5 180°; Si3-O4-C5-C6 -179°; O4-C5-C6-Cl7 -180°", "energy_above_the_lowest_kcal_per_mol": 1.55}

## O=C[SiH2]OC[SiH3]

{"conformer": "1", "shape": "O1-C2-Si3-O4 5°; C2-Si3-O4-C5 -62°; Si3-O4-C5-Si6 -178°", "energy_above_the_lowest_kcal_per_mol": 0.00}
{"conformer": "2", "shape": "O1-C2-Si3-O4 -7°; C2-Si3-O4-C5 62°; Si3-O4-C5-Si6 -142°", "energy_above_the_lowest_kcal_per_mol": 0.18}
{"conformer": "3", "shape": "O1-C2-Si3-O4 180°; C2-Si3-O4-C5 -180°; Si3-O4-C5-Si6 180°", "energy_above_the_lowest_kcal_per_mol": 0.56}
{"conformer": "4", "shape": "O1-C2-Si3-O4 178°; C2-Si3-O4-C5 169°; Si3-O4-C5-Si6 98°", "energy_above_the_lowest_kcal_per_mol": 1.21}